Computed geometry (gas phase, Å, at the energy minimum)

46
C14H27NO2SSi
C -0.762 -0.127 -0.767
C -0.144 2.917 0.639
H -1.262 -2.182 -1.136
H -1.962 -0.642 0.934
H -0.706 1.624 3.570
H 0.057 0.552 -1.013
O 2.019 0.821 -2.562
C 1.846 -1.518 -2.262
S -0.849 -3.076 1.791
H 3.681 1.986 -2.997
N 0.086 -0.466 1.472
C 0.428 -1.851 1.261
H -3.930 1.572 0.739
C 2.516 -0.367 -2.961
H 0.090 -2.531 -3.045
H 1.317 -2.071 1.856
H -3.071 2.210 -0.663
C -3.130 2.244 0.426
H 2.121 2.822 -2.764
Si -1.502 1.769 1.210
H -0.031 -0.783 -3.170
H 2.331 -2.411 -2.649
H -3.416 3.258 0.710
H 0.825 2.574 1.006
O 3.390 -0.464 -3.785
H -0.009 -0.278 2.460
C -1.021 -2.567 3.509
H -0.307 3.932 1.005
H -0.093 2.957 -0.450
H 0.774 -3.195 -0.364
H -0.052 -2.560 4.009
H -2.403 1.143 3.443
H -1.623 0.177 -1.369
H -1.955 2.846 3.397
C 1.993 -1.466 -0.727
C -1.087 -0.005 0.720
C -0.370 -1.554 -1.157
H -1.487 -1.586 3.590
C 2.613 1.958 -3.195
C -1.654 1.847 3.076
H 2.044 -0.436 -0.379
H 2.888 -1.986 -0.388
C 0.313 -1.597 -2.531
H 2.453 1.919 -4.270
H -1.662 -3.295 3.998
C 0.706 -2.113 -0.214

Structure: COC(=O)[C@@H]1C[C@@H]2C[C@H]([Si](C)(C)C)N[C@@H](SC)[C@@H]2C1